Geometry, calculated (isolated molecules, Å, at the energy minimum)

34
C10H20O3S
C -2.2149 0.0916 2.2398
H -0.1688 -1.3132 3.2969
O 0.5528 -0.1199 -0.2595
C -0.7813 0.0259 1.7152
H 3.9696 -1.9321 -1.1241
H -2.8244 -0.7164 1.8306
C -1.3647 1.0616 -2.0137
O 2.4641 -1.0261 -3.3571
C 2.9209 -1.7566 -0.8951
H 0.1788 -1.2597 -1.9417
H -2.6937 1.0394 1.9976
S 2.3981 -0.5043 -2.0217
C 0.0828 0.8468 -2.4417
H -2.2118 -0.0096 3.3252
H 1.0265 1.2215 1.8340
H 0.6800 1.7336 -2.2239
O 3.0815 0.7106 -1.6910
H -1.9693 0.2083 -2.3345
H -2.4940 1.2840 -0.1875
C 0.0175 1.2161 2.2429
H 0.0862 1.1575 3.3297
C 0.6502 -0.3129 -1.6449
C -1.4525 1.2031 -0.4970
H -1.3438 -0.9043 -0.1300
H -1.7729 1.9443 -2.5047
H -0.4599 2.1635 1.9937
C -0.8060 0.0052 0.1823
H -0.9355 2.1116 -0.1838
H 2.7988 -1.3899 0.1187
C -0.1393 -1.2714 2.2078
H -0.6749 -2.1412 1.8220
H 0.8991 -1.3408 1.8904
H 0.1616 0.6313 -3.5065
H 2.3391 -2.6577 -1.0685
SMILES: CC(C)(C)[C@H]1CCC[C@@H](S(C)(=O)=O)O1

29
C9H18OS
H 1.7516 1.1966 -2.7284
C 2.1852 1.6478 -0.6659
C -1.3175 -0.6295 0.3890
O 0.6105 0.6739 0.9021
H 3.2441 1.8694 -0.7961
H -0.1524 -0.3610 -2.2010
H -1.8172 1.3426 1.1392
H -1.2258 -2.4933 -0.7280
H 2.8006 -0.5167 2.2645
S 3.1381 -0.3212 0.9857
H 2.1439 1.7919 1.4898
H -2.1007 -1.2050 -1.5658
C 1.6631 0.7181 -1.7531
H -2.2054 -1.6054 2.1008
C 1.9477 1.0548 0.7161
H 1.6377 2.5922 -0.7056
C -2.2322 0.5907 0.4703
H -2.3850 1.0453 -0.5086
C 0.2106 0.3529 -1.4621
H -0.4126 1.2478 -1.5254
H -0.8199 -0.5816 2.5022
C -1.9014 -1.6469 -0.5901
H -2.8447 -2.0322 -0.2022
H -3.2100 0.2930 0.8516
H 2.2672 -0.1916 -1.7860
H -0.5656 -2.1537 1.7381
C 0.0961 -0.2460 -0.0680
C -1.2188 -1.2796 1.7693
H 0.7128 -1.1534 -0.0325
SMILES: CC(C)(C)[C@H]1CCC[C@H](S)O1

29
C9H18OS
H 1.6252 2.0956 1.2117
C -1.5116 -0.6494 1.8880
H -2.8696 -2.1830 1.1607
H -2.9760 -0.6457 0.3005
H 1.1619 2.4957 -1.8002
H -0.6653 -2.6180 0.1463
H 2.6838 0.6800 1.1311
H -0.9112 -1.3888 2.4260
S -2.1312 -2.6703 -1.6630
H 0.0283 0.8460 2.0955
H -1.1883 1.2240 0.8753
H -2.9816 -1.6710 -1.9254
H 1.4612 -0.4949 -2.2312
C -2.2860 -1.3476 0.7758
H -0.0909 2.5119 -0.5646
O -0.5309 -0.7872 -0.7840
H 2.6662 -0.7789 -0.9703
H -2.1993 -0.2125 2.6120
H 2.7861 0.6546 -1.9940
C 2.0867 -0.0099 -1.4851
H 0.9049 -0.9773 0.6769
C 0.2886 -0.1847 0.2218
C 1.2394 0.7854 -0.4919
H -0.2335 1.4216 -1.9501
C -1.3184 -1.8459 -0.2828
C 0.4657 1.8664 -1.2442
H 2.9210 2.0305 0.0224
C 2.1658 1.4343 0.5354
C -0.5911 0.4187 1.3075
SMILES: CC(C)(C)[C@H]1CCC[C@@H](S)O1

25
C8H15BrO
H 0.3381 3.2615 0.2341
H 2.3276 -0.4923 -1.6869
C 0.4534 -1.3060 -0.9085
H -0.0725 -1.0728 -1.8390
H 2.5090 -1.5176 -0.2602
C 1.9501 -1.3834 -1.1889
H 0.6027 -0.4154 1.0393
H 0.1648 -3.4399 -1.0847
Br -3.6074 0.4340 1.4713
C -1.4030 2.1362 0.8414
H 1.6632 1.2308 -0.4672
H 0.1577 1.3875 -1.3737
H 0.4372 -2.8849 0.5659
C 0.5774 1.1995 -0.3819
C -1.6992 0.7064 1.2284
O -1.2895 -0.1961 0.2467
H -1.1283 -2.6152 -0.2042
H 2.1654 -2.2380 -1.8290
H -1.2535 0.4520 2.1945
H 0.6282 2.1393 1.5507
H -1.9593 2.3656 -0.0684
H -1.7403 2.8099 1.6281
C 0.1344 -0.1841 0.0689
C -0.0559 -2.6407 -0.3778
C 0.0998 2.2635 0.6011
SMILES: CC(C)[C@H]1CCC[C@@H](Br)O1

34
C11H22O
H -1.4765 -1.3913 2.8312
C 0.0673 2.3982 0.5112
H 0.0404 0.5460 2.5433
H 2.0233 -1.8769 -0.4524
H 1.5003 -3.8368 -1.9528
H -0.8919 -1.1719 -0.8781
H 0.9897 2.3747 1.0996
C -1.3079 -0.9860 1.8329
H 0.6363 -1.9111 1.6472
H 2.1680 -1.6965 -2.9366
C -0.5021 0.9854 0.5272
C -0.8504 0.4651 1.9135
H -0.6809 -2.8408 0.9291
H -1.6318 1.0800 2.3597
C 0.7464 -3.3671 -1.3218
O 0.4713 0.1417 -0.0741
C 0.0274 -1.1950 -0.2682
C -0.8969 3.3962 1.1432
H -0.4987 4.4068 1.0581
H 0.6719 -3.9487 -0.4050
H 0.8254 3.8309 -0.9204
H -1.4119 0.9682 -0.0970
H 0.4796 -1.1925 -2.9967
H -1.0706 3.1959 2.1986
C 1.3798 -1.1919 -2.3779
H -0.2101 -3.4334 -1.8449
H -0.4955 2.8335 -1.5287
H -1.8609 3.3770 0.6302
H 1.1219 2.1458 -1.3682
C -0.2928 -1.8329 1.0751
H 1.6765 -0.1595 -2.2128
H -2.2671 -1.0273 1.3078
C 1.1140 -1.9105 -1.0604
C 0.4064 2.8247 -0.9121
SMILES: CC(C)[C@H]1CCC[C@@H](C(C)C)O1